**Geometry, calculated (gas phase, Å, at the energy minimum)**

34
C12H21N
H -1.021 1.347 2.411
H 1.717 -0.160 0.400
H -2.352 -3.177 -1.235
H -1.697 -0.876 2.545
H 0.720 -2.067 -0.581
H -3.122 -1.883 -0.336
H 0.475 3.188 -1.258
C -2.162 -2.344 -0.558
C 1.265 0.529 -1.566
H 0.450 0.364 2.510
H 0.383 0.734 -2.181
H -0.857 1.376 -0.036
H 1.978 3.768 -0.563
H 0.283 -2.037 1.771
H 3.030 1.563 -0.912
H -0.924 -1.555 -2.200
C -0.525 -1.700 1.104
C 0.036 1.123 0.546
C 0.033 -1.278 -0.257
H -1.676 -0.324 -1.202
C -1.200 -1.303 -1.177
H 2.388 2.162 -2.431
C -1.485 -2.823 0.739
H 1.831 -0.255 -2.076
H -2.200 -3.033 1.536
C 1.351 2.883 -0.678
H 0.328 3.154 1.209
H 1.766 2.147 1.302
C 2.103 1.798 -1.443
C -0.435 0.589 1.889
H -0.912 -3.735 0.562
C 0.813 0.033 -0.196
N -1.272 -0.584 1.675
C 0.890 2.377 0.686

Structure: C1CC[C@H]2[C@H](C1)CN[C@H]1CCC[C@@H]21

34
C12H21N
C -0.496 -1.775 -0.744
H 0.040 1.083 -0.821
H -3.037 0.371 -0.039
H -2.122 0.430 -1.548
N 0.650 -1.342 -1.532
H 2.543 -0.527 -1.305
H 0.351 3.362 2.184
C 2.415 1.048 0.657
C 2.002 2.038 1.738
C -2.895 -1.537 -1.123
H -1.369 2.038 0.962
H -0.213 -2.570 -0.038
C -2.348 -0.185 -0.673
H -3.302 -2.073 -0.263
C -0.016 0.571 0.146
C -1.646 -2.248 -1.649
C 0.654 2.665 1.402
C 1.360 -0.032 0.440
H -0.547 1.058 2.165
H -1.287 -0.885 1.055
C -1.043 -0.553 0.039
H -1.436 -1.910 -2.666
C -0.407 1.587 1.215
H 1.926 1.518 2.698
C 1.785 -1.003 -0.679
H 0.748 3.245 0.478
H 3.374 0.584 0.905
H 0.916 -2.069 -2.184
H -3.684 -1.461 -1.870
H 2.558 1.585 -0.287
H -1.746 -3.333 -1.668
H 2.245 -1.892 -0.226
H 2.766 2.809 1.856
H 1.260 -0.597 1.376

Structure: C1CC[C@H]2[C@H](C1)CN[C@@H]1CCC[C@H]21